Enthalpies of homolysis (calculated, isolated molecules, 298.15 K, some bonds left out, ±0.02 eV)

COc1oc(Br)cc1N(C)C:

bond,radicals formed,enthalpy of homolysis (eV)
C-O,methyl radical ([CH3]) + CN(C)c1cc(Br)oc1[O],1.419
C-N,C[N]c1cc(Br)oc1OC + methyl radical ([CH3]),2.732
C-Br,COc1o[c]cc1N(C)C + bromine atom ([Br]),3.648
C-H,[CH2]N(C)c1cc(Br)oc1OC + hydrogen atom ([H]),3.986
C-N,COc1[c]cc(Br)o1 + C[N]C,4.261
C-H,[CH2]Oc1oc(Br)cc1N(C)C + hydrogen atom ([H]),4.293
C-O,methoxy radical (C[O]) + CN(C)c1[c]oc(Br)c1,4.337
C-H,COc1oc(Br)[c]c1N(C)C + hydrogen atom ([H]),5.071

COc1oc(C(C)(C)C)cc1F:

bond,radicals formed,enthalpy of homolysis (eV)
C-O,methyl radical ([CH3]) + CC(C)(C)c1cc(F)c([O])o1,1.729
C-C,COc1oc([C](C)C)cc1F + methyl radical ([CH3]),3.115
C-H,[CH2]Oc1oc(C(C)(C)C)cc1F + hydrogen atom ([H]),4.278
C-H,[CH2]C(C)(C)c1cc(F)c(OC)o1 + hydrogen atom ([H]),4.456
C-O,methoxy radical (C[O]) + CC(C)(C)c1cc(F)[c]o1,4.653
C-C,COc1o[c]cc1F + tert-butyl radical (C[C](C)C),4.798
C-H,COc1oc(C(C)(C)C)[c]c1F + hydrogen atom ([H]),5.231
C-F,COc1[c]cc(C(C)(C)C)o1 + fluorine atom ([F]),5.413

COc1oc(C(C)=O)cc1CO:

bond,radicals formed,enthalpy of homolysis (eV)
C-O,methyl radical ([CH3]) + CC(=O)c1cc(CO)c([O])o1,1.874
C-O,[CH2]c1cc(C(C)=O)oc1OC + hydroxyl radical ([OH]),3.571
C-H,COc1oc(C(C)=O)cc1[CH]O + hydrogen atom ([H]),3.687
C-C,COc1oc([C]=O)cc1CO + methyl radical ([CH3]),3.695
C-H,[CH2]C(=O)c1cc(CO)c(OC)o1 + hydrogen atom ([H]),4.185
C-H,[CH2]Oc1oc(C(C)=O)cc1CO + hydrogen atom ([H]),4.283
O-H,COc1oc(C(C)=O)cc1C[O] + hydrogen atom ([H]),4.594
C-C,COc1[c]cc(C(C)=O)o1 + [CH2]O,4.604
C-C,COc1o[c]cc1CO + acetyl radical (C[C]=O),4.701
C-O,methoxy radical (C[O]) + CC(=O)c1cc(CO)[c]o1,4.738
C-H,COc1oc(C(C)=O)[c]c1CO + hydrogen atom ([H]),5.187

COc1oc(C(N)=O)cc1S:

bond,radicals formed,enthalpy of homolysis (eV)
C-O,methyl radical ([CH3]) + NC(=O)c1cc(S)c([O])o1,1.655
S-H,COc1oc(C(N)=O)cc1[S] + hydrogen atom ([H]),3.212
C-S,COc1[c]cc(C(N)=O)o1 + sulfanyl radical ([SH]),4.029
C-N,COc1oc([C]=O)cc1S + amino radical ([NH2]),4.249
C-H,[CH2]Oc1oc(C(N)=O)cc1S + hydrogen atom ([H]),4.316
C-C,COc1o[c]cc1S + N[C]=O,4.769
C-O,methoxy radical (C[O]) + NC(=O)c1cc(S)[c]o1,4.783
N-H,COc1oc(C([NH])=O)cc1S + hydrogen atom ([H]),4.801
C-H,COc1oc(C(N)=O)[c]c1S + hydrogen atom ([H]),5.249

COc1oc(C2CC2)cc1S(C)(=O)=O:

bond,radicals formed,enthalpy of homolysis (eV)
C-O,methyl radical ([CH3]) + CS(=O)(=O)c1cc(C2CC2)oc1[O],1.876
C-S,COc1oc(C2CC2)cc1[S](=O)=O + methyl radical ([CH3]),3.172
C-S,COc1[c]cc(C2CC2)o1 + C[S](=O)=O,3.921
C-H,COc1oc([C]2CC2)cc1S(C)(=O)=O + hydrogen atom ([H]),4.182
C-H,[CH2]Oc1oc(C2CC2)cc1S(C)(=O)=O + hydrogen atom ([H]),4.334
C-H,[CH2]S(=O)(=O)c1cc(C2CC2)oc1OC + hydrogen atom ([H]),4.529
C-H,COc1oc(C2[CH]C2)cc1S(C)(=O)=O + hydrogen atom ([H]),4.744
C-O,methoxy radical (C[O]) + CS(=O)(=O)c1[c]oc(C2CC2)c1,4.806
C-H,COc1oc(C2CC2)[c]c1S(C)(=O)=O + hydrogen atom ([H]),5.283
C-C,COc1o[c]cc1S(C)(=O)=O + [CH]1CC1,5.328

COc1oc(CN)cc1C:

bond,radicals formed,enthalpy of homolysis (eV)
C-O,methyl radical ([CH3]) + Cc1cc(CN)oc1[O],1.710
C-H,COc1oc([CH]N)cc1C + hydrogen atom ([H]),3.437
C-H,[CH2]c1cc(CN)oc1OC + hydrogen atom ([H]),3.846
C-H,[CH2]Oc1oc(CN)cc1C + hydrogen atom ([H]),4.242
N-H,COc1oc(C[NH])cc1C + hydrogen atom ([H]),4.343
C-C,COc1o[c]cc1C + [CH2]N,4.478
C-O,methoxy radical (C[O]) + Cc1[c]oc(CN)c1,4.621
C-C,COc1[c]cc(CN)o1 + methyl radical ([CH3]),4.718

COc1oc(Cc2ccccc2)cc1CN:

bond,radicals formed,enthalpy of homolysis (eV)
C-O,methyl radical ([CH3]) + NCc1cc(Cc2ccccc2)oc1[O],1.726
C-N,[CH2]c1cc(Cc2ccccc2)oc1OC + amino radical ([NH2]),3.173
C-H,COc1oc([CH]c2ccccc2)cc1CN + hydrogen atom ([H]),3.399
C-H,COc1oc(Cc2ccccc2)cc1[CH]N + hydrogen atom ([H]),3.618
C-C,[CH2]c1cc(CN)c(OC)o1 + phenyl radical ([c]1ccccc1),3.734
C-H,[CH2]Oc1oc(Cc2ccccc2)cc1CN + hydrogen atom ([H]),4.268
C-C,COc1o[c]cc1CN + benzyl radical ([CH2]c1ccccc1),4.330
N-H,COc1oc(Cc2ccccc2)cc1C[NH] + hydrogen atom ([H]),4.353
C-C,COc1[c]cc(Cc2ccccc2)o1 + [CH2]N,4.428
C-O,methoxy radical (C[O]) + NCc1[c]oc(Cc2ccccc2)c1,4.672
C-H,COc1oc(Cc2c[c]ccc2)cc1CN + hydrogen atom ([H]),4.882
C-H,COc1oc(Cc2[c]cccc2)cc1CN + hydrogen atom ([H]),4.893
C-H,COc1oc(Cc2cc[c]cc2)cc1CN + hydrogen atom ([H]),4.895
C-H,COc1oc(Cc2ccccc2)[c]c1CN + hydrogen atom ([H]),5.176

COc1oc(N(C)C)cc1OC(C)=O:

bond,radicals formed,enthalpy of homolysis (eV)
C-O,methyl radical ([CH3]) + CC(=O)Oc1cc(N(C)C)oc1[O],1.498
C-N,C[N]c1cc(OC(C)=O)c(OC)o1 + methyl radical ([CH3]),2.527
C-O,COc1oc(N(C)C)cc1[O] + acetyl radical (C[C]=O),2.594
C-H,[CH2]N(C)c1cc(OC(C)=O)c(OC)o1 + hydrogen atom ([H]),3.991
C-C,COc1oc(N(C)C)cc1O[C]=O + methyl radical ([CH3]),4.137
C-H,[CH2]C(=O)Oc1cc(N(C)C)oc1OC + hydrogen atom ([H]),4.257
C-H,[CH2]Oc1oc(N(C)C)cc1OC(C)=O + hydrogen atom ([H]),4.322
C-O,COc1[c]cc(N(C)C)o1 + CC([O])=O,4.361
C-O,methoxy radical (C[O]) + CC(=O)Oc1[c]oc(N(C)C)c1,4.467
C-N,COc1o[c]cc1OC(C)=O + C[N]C,4.501
C-H,COc1oc(N(C)C)[c]c1OC(C)=O + hydrogen atom ([H]),4.892